# Reaction enthalpies from bond strengths, computed (gas phase, 298.15 K, bond dissociation enthalpies in kJ/mol, machine-learned potential, ±1.8 kJ/mol)

OC(O)CBr + S → SCBr + OCO
Broken: C-C in OC(O)CBr 380, S-H in S 380
Formed: C-S in SCBr 303, C-H in OCO 411
ΔH = 760 - 714 = 46 kJ/mol